## Calculated conformers (gas phase, atoms numbered as in the SMILES, hydrogens last, from a machine-learned potential, ±0.004 eV)

### O[C@H]1CCC[C@H](Br)N1

conformer: shape | energy above the lowest (eV)
1: H9-O1-C2-C3 -60°; O1 on C2 equatorial; Br7 on C6 axial | 0.000
2: H9-O1-C2-C3 85°; O1 on C2 equatorial; Br7 on C6 axial | 0.086
3: H9-O1-C2-C3 179°; O1 on C2 equatorial; Br7 on C6 axial | 0.271

18
O[C@H]1CCC[C@H](Br)N1 conformer 1, 0.000 eV
O -2.242 1.296 0.523
C -0.907 0.898 0.362
C -0.535 -0.295 1.221
C 0.890 -0.753 0.931
C 1.048 -1.050 -0.554
C 0.588 0.117 -1.401
Br 2.010 1.590 -1.246
N -0.692 0.568 -1.042
H -2.795 0.548 0.277
H -0.311 1.769 0.652
H -1.239 -1.103 0.998
H -0.661 -0.021 2.268
H 1.594 0.028 1.220
H 1.131 -1.639 1.517
H 0.416 -1.899 -0.828
H 2.077 -1.299 -0.806
H 0.637 -0.085 -2.464
H -1.010 1.329 -1.627

18
O[C@H]1CCC[C@H](Br)N1 conformer 2, 0.086 eV
O -0.849 0.519 2.404
C -0.284 -0.057 1.244
C -1.309 -0.291 0.151
C -0.626 -0.713 -1.145
C 0.424 0.315 -1.543
C 1.366 0.616 -0.397
Br 2.632 -1.011 -0.209
N 0.692 0.909 0.789
H -1.198 -0.189 2.947
H 0.209 -1.004 1.503
H -1.857 0.642 0.014
H -2.016 -1.052 0.486
H -0.145 -1.684 -1.013
H -1.361 -0.822 -1.942
H -0.065 1.261 -1.794
H 0.995 -0.012 -2.408
H 2.091 1.386 -0.629
H 1.303 1.186 1.544

18
O[C@H]1CCC[C@H](Br)N1 conformer 3, 0.271 eV
O 0.384 2.549 -0.406
C -0.165 1.261 -0.298
C 0.632 0.324 -1.179
C 0.113 -1.100 -1.003
C 0.165 -1.508 0.463
C -0.521 -0.489 1.363
Br -2.481 -0.674 1.174
N -0.156 0.879 1.112
H -0.144 3.130 0.148
H -1.213 1.249 -0.615
H 1.684 0.391 -0.889
H 0.552 0.648 -2.217
H 0.700 -1.797 -1.602
H -0.917 -1.162 -1.359
H 1.211 -1.546 0.788
H -0.265 -2.496 0.621
H -0.352 -0.708 2.412
H 0.773 1.048 1.486

### OCCc1ccccc1C#Cc1cccnn1

1: H18-O1-C2-C3 79°; O1-C2-C3-C4 -162°; C2-C3-C4-C5 -104°; hydrogen bond O1-H···N17 2.14 Å | 0.000
2: H18-O1-C2-C3 53°; O1-C2-C3-C4 -73°; C2-C3-C4-C5 -89° | 0.112
3: H18-O1-C2-C3 65°; O1-C2-C3-C4 166°; C2-C3-C4-C5 103° | 0.115
4: H18-O1-C2-C3 -173°; O1-C2-C3-C4 65°; C2-C3-C4-C5 -98° | 0.131
5: H18-O1-C2-C3 69°; O1-C2-C3-C4 63°; C2-C3-C4-C5 -99° | 0.159